# Stick-man of single atoms of C and N, C10N8, computed

Start (Å):
C 1.59 0.07 0.12
C 0.79 1.30 0.05
C -0.81 1.47 0.00
C -1.57 0.00 0.06
C -0.76 -1.29 -0.01
C 0.78 -1.38 0.05
N -0.04 -4.76 -0.00
N 0.06 -6.45 0.05
C -3.85 -2.27 0.00
C -2.30 -2.65 -0.00
C 2.31 -2.51 0.02
C 3.85 -2.05 -0.09
N -2.63 -10.51 0.14
N -1.89 -9.40 0.06
N -1.18 -8.18 0.02
N 1.06 -8.22 0.13
N 1.87 -9.42 0.07
N 2.68 -10.58 0.03

Relaxed: C10N6 and N2
Energy released: 37.0 eV, ±2%

Relaxed positions (Å):
C (1.48, -1.86, -0.90); C (0.99, -0.71, -1.13); C (-0.34, -0.50, -1.11); C (-1.16, -1.44, -0.86); C (-0.75, -2.74, -0.60); C (0.69, -2.97, -0.62); N (-0.33, -3.69, 2.99); N (0.04, -2.69, 2.71); C (-2.30, -4.79, -0.03); C (-1.61, -3.83, -0.31); C (1.18, -4.28, -0.34); C (1.59, -5.39, -0.10); N (-2.47, -7.95, 0.76); N (-2.72, -6.88, 0.51); N (-3.19, -5.75, 0.25); N (1.92, -6.65, 0.26); N (3.00, -7.08, -0.22); N (3.92, -7.62, -0.56)

Heated to 2200 K, 1.5 ps at each temperature: C10N2 and 3 N2 (nitrogen)


# Tree of single atoms of C, H and N, C4H6N2

Start (Å):
H -0.03 -0.05 0.01
H -0.02 1.09 -0.01
H 0.01 1.97 0.10
H -0.03 3.14 -0.07
H -0.01 4.13 0.07
H 0.00 5.22 0.09
C -2.14 2.21 -0.01
C -1.14 1.80 0.00
C 1.12 1.80 0.05
C 2.28 2.26 0.01
N -1.50 4.01 0.03
N 1.62 4.10 -0.11

Relaxed: C4H2N2 and 2 H2 (hydrogen)
Energy released: 2695 kJ/mol, ±2%

Relaxed positions (Å):
H 0.18 -1.17 -0.14
H -0.27 -0.58 -0.12
H 1.72 1.04 -0.00
H -2.66 3.86 0.02
H -1.28 6.03 -0.03
H -0.72 5.54 0.04
C -1.18 2.68 0.00
C 0.03 2.30 0.02
C 1.33 2.05 0.04
C 2.30 3.10 0.14
N -2.40 2.88 -0.03
N 3.10 3.94 0.21


# Tree of single atoms of H, O and S, H6S4O2

Start (Å):
H -0.01 -0.03 -0.12
H -0.13 1.25 0.06
H -0.02 2.60 -0.05
H 0.12 3.81 0.00
H 0.10 5.16 -0.02
H 0.02 6.52 -0.06
S -2.78 2.66 0.04
S -1.29 2.21 0.05
S 1.27 2.21 0.15
S 2.77 2.77 0.01
O -1.71 5.01 -0.03
O 1.78 5.02 -0.08

Relaxed: HS2, S2O, 2 H2 (hydrogen) and HO
Energy released: 528 kcal/mol, ±2%

Heated to 2200 K, 1.5 ps at each temperature: H2S2O, S2O and 2 H2